# Vibrations (computed, gas phase, harmonic)

## C/C(=C\c1ccc([N+](=O)[O-])cc1)C(F)(F)F, C10H8F3NO2

Frequencies (harmonic, cm-1): 32, 44, 53, 56, 86, 149, 184, 194, 224, 260, 288, 319, 393, 417, 424, 440, 485, 512, 531, 580, 614, 634, 646, 691, 716, 762, 807, 832, 854, 870, 879, 921, 990, 999, 1002, 1035, 1068, 1116, 1126, 1134, 1172, 1200, 1209, 1250, 1313, 1339, 1348, 1385, 1396, 1429, 1441, 1497, 1502, 1535, 1584, 1648, 1650, 1723, 3049, 3117, 3151, 3183, 3192, 3208, 3236, 3236
Zero-point energy: 444.8 kJ/mol
Entropy at 298.15 K (vibrations below 60 cm^-1 counted as 60): 503.3 J/(mol K)
Rotational constants (GHz): 1.779, 0.190, 0.180

## C/C(=C\c1ccc([N+](=O)[O-])cc1)C1CCC1, C13H15NO2

Frequencies (harmonic, cm-1): 36, 41, 55, 60, 84, 133, 151, 179, 201, 246, 258, 322, 342, 397, 423, 434, 465, 516, 531, 550, 623, 640, 687, 714, 756, 774, 796, 825, 852, 859, 871, 898, 912, 938, 940, 964, 988, 990, 999, 1034, 1037, 1048, 1082, 1121, 1134, 1140, 1198, 1199, 1209, 1249, 1253, 1259, 1262, 1275, 1285, 1320, 1339, 1354, 1384, 1397, 1422, 1438, 1483, 1491, 1492, 1502, 1518, 1533, 1578, 1645, 1647, 1704, 3016, 3029, 3056, 3062, 3070, 3088, 3118, 3122, 3136, 3141, 3155, 3188, 3205, 3233, 3233
Zero-point energy: 671.9 kJ/mol
Entropy at 298.15 K (vibrations below 60 cm^-1 counted as 60): 512.2 J/(mol K)
Rotational constants (GHz): 1.884, 0.190, 0.179

## C/C(=C\c1ccc([N+](=O)[O-])cc1)[C@@H]1CO1, C11H11NO3

Frequencies (harmonic, cm-1): 35, 48, 56, 80, 89, 144, 176, 203, 226, 270, 320, 352, 389, 424, 474, 511, 520, 534, 557, 638, 688, 710, 757, 799, 834, 853, 866, 875, 882, 910, 934, 989, 992, 999, 1033, 1035, 1068, 1104, 1121, 1134, 1158, 1175, 1199, 1204, 1253, 1288, 1321, 1340, 1362, 1385, 1418, 1438, 1443, 1494, 1500, 1523, 1534, 1580, 1646, 1648, 1709, 3030, 3089, 3110, 3122, 3140, 3164, 3192, 3207, 3211, 3235, 3235
Zero-point energy: 532.2 kJ/mol
Entropy at 298.15 K (vibrations below 60 cm^-1 counted as 60): 489.8 J/(mol K)
Rotational constants (GHz): 2.030, 0.233, 0.218

## C/C(=C/c1ccc([N+](=O)[O-])cc1)CCO, C11H13NO3

Frequencies (harmonic, cm-1): 36, 55, 63, 68, 94, 117, 162, 185, 236, 253, 276, 287, 320, 372, 413, 420, 431, 489, 511, 533, 592, 638, 680, 714, 757, 787, 841, 845, 861, 878, 884, 905, 982, 990, 1006, 1022, 1036, 1060, 1087, 1108, 1123, 1133, 1185, 1204, 1219, 1246, 1274, 1316, 1327, 1343, 1354, 1385, 1406, 1418, 1439, 1452, 1480, 1493, 1498, 1534, 1535, 1578, 1645, 1647, 1710, 3015, 3026, 3031, 3056, 3087, 3114, 3127, 3139, 3186, 3208, 3233, 3234, 3856
Zero-point energy: 593.6 kJ/mol
Entropy at 298.15 K (vibrations below 60 cm^-1 counted as 60): 506.7 J/(mol K)
Rotational constants (GHz): 1.360, 0.278, 0.240

## C/C(=C/c1ccc([N+](=O)[O-])cc1)CN, C10H12N2O2

Frequencies (harmonic, cm-1): 39, 58, 63, 96, 127, 172, 186, 212, 233, 263, 290, 324, 378, 414, 428, 489, 515, 534, 596, 638, 685, 712, 763, 808, 845, 850, 856, 871, 881, 906, 986, 989, 1028, 1036, 1054, 1064, 1086, 1125, 1134, 1152, 1207, 1222, 1257, 1308, 1330, 1346, 1374, 1386, 1419, 1438, 1445, 1488, 1495, 1532, 1536, 1580, 1646, 1648, 1657, 1708, 2991, 3024, 3081, 3086, 3127, 3140, 3187, 3188, 3234, 3236, 3496, 3581
Zero-point energy: 552.0 kJ/mol
Entropy at 298.15 K (vibrations below 60 cm^-1 counted as 60): 481.7 J/(mol K)
Rotational constants (GHz): 1.813, 0.313, 0.273

## C/C(=C\c1ccc([N+](=O)[O-])cc1)CN, C10H12N2O2

Frequencies (harmonic, cm-1): 40, 48, 60, 68, 118, 157, 205, 238, 250, 276, 292, 323, 401, 414, 424, 468, 520, 531, 590, 639, 681, 710, 762, 818, 829, 849, 854, 865, 883, 901, 950, 988, 998, 1034, 1051, 1060, 1074, 1121, 1134, 1177, 1199, 1213, 1253, 1310, 1327, 1341, 1384, 1386, 1419, 1421, 1441, 1488, 1509, 1511, 1533, 1580, 1646, 1648, 1658, 1707, 3002, 3031, 3056, 3105, 3137, 3142, 3188, 3209, 3234, 3234, 3507, 3597
Zero-point energy: 551.6 kJ/mol
Entropy at 298.15 K (vibrations below 60 cm^-1 counted as 60): 483.9 J/(mol K)
Rotational constants (GHz): 2.342, 0.265, 0.248